Conformers of CP(C)/C=C/C=C/c1ccccc1, computed (gas phase, atoms numbered as in the SMILES, hydrogens last, ±0.4 kJ/mol)

| conformer | shape | energy above the lowest (kJ/mol) |
| --- | --- | --- |
| 1 | C1-P2-C4-C5 -128°; C4-C5-C6-C7 -179°; C6-C7-C8-C9 -173° | 0.0 |
| 2 | C1-P2-C4-C5 -20°; C4-C5-C6-C7 -179°; C6-C7-C8-C9 -169° | 1.1 |
| 3 | C1-P2-C4-C5 124°; C4-C5-C6-C7 25°; C6-C7-C8-C9 -173° | 13.2 |
| 4 | C1-P2-C4-C5 -124°; C4-C5-C6-C7 25°; C6-C7-C8-C9 -6° | 14.3 |